# Reaction enthalpies from bond strengths, computed (isolated molecules, 298.15 K, bond dissociation enthalpies in kJ/mol, ±2 kJ/mol)

C=Cc1ncc(O)cn1 + CCl -> CO + C=Cc1ncc(Cl)cn1; broken O-C in C=Cc1ncc(O)cn1 466, C-Cl in CCl 350; formed O-C in CO 384, C-Cl in C=Cc1ncc(Cl)cn1 406; ΔH 816 - 790 = 26 kJ/mol

C=Cc1ncc(OC(C)=O)cn1 + N -> CC(N)=O + C=Cc1ncc(O)cn1; broken C-O in C=Cc1ncc(OC(C)=O)cn1 311, N-H in N 449; formed C-N in CC(N)=O 410, O-H in C=Cc1ncc(O)cn1 359; ΔH 760 - 769 = -9 kJ/mol